# Reaction energies (computed, isolated molecules, 298.15 K, ±1.8 to 4 kJ/mol)

reaction: type, heat of reaction (kJ/mol)
- isobutene (C=C(C)C) + N,N-dimethylformamide (CN(C)C=O) → C=C(C)CN(C)C=O + methane (C): reverse of the exchange of groups with methane, -18
- CC(CBr)CN(C)C=O → C=C(C)CN(C)C=O + hydrogen bromide (Br): reverse of the addition of hydrogen bromide to the C=C bond, 62
- CS(=O)c1cc(Cl)[nH]c(=O)c1 + hydrogen chloride (Cl) → CS(=O)c1cc[nH]c(=O)c1 + chlorine (ClCl): reverse of the chlorination of the aromatic ring, 115
- CS(=O)c1cc(=O)[nH]cc1[N+](=O)[O-] + water (O) → CS(=O)c1cc[nH]c(=O)c1 + nitric acid (O[N+](=O)[O-]): reverse of the nitration of the aromatic ring with nitric acid, 114
- [O-][N+](=CO)CCl + hydrogen chloride (Cl) → C[N+]([O-])=CO + chlorine (ClCl): reverse of the chlorination of a saturated carbon, 101
- CCN(C)C + chloromethane (CCl) → CN(C)CCCl + methane (C): reverse of the exchange of groups with methane, -17
- C=CN(C)C + hydrogen chloride (Cl) → CN(C)CCCl: reverse of the loss of hydrogen chloride, -37
- NC(=O)c1cc(Cl)cc(S(=O)(=O)NCO)c1 + hydrogen chloride (Cl) → NC(=O)c1cccc(S(=O)(=O)NCO)c1 + chlorine (ClCl): reverse of the chlorination of the aromatic ring, 116
- Cc1cccc(S(=O)(=O)NCO)c1 + formamide (NC=O) → NC(=O)c1cccc(S(=O)(=O)NCO)c1 + methane (C): reverse of the exchange of groups with methane, -32
- CCc1ncccc1C(C)(C)CCl + hydrogen chloride (Cl) → CCc1ncccc1C(C)(C)C + chlorine (ClCl): reverse of the chlorination of a saturated carbon, 120
- ethane (CC) + CCc1ncccc1C(C)C → CCc1ncccc1C(C)(C)C + methane (C): reverse of the exchange of groups with methane, 0
- C=CC1C=CCCC1c1ccco1 + water (O) → OCCC1C=CCCC1c1ccco1: reverse of the loss of water, -35
- CC1C=CCCC1c1ccco1 + ethanol (CCO) → OCCC1C=CCCC1c1ccco1 + methane (C): reverse of the exchange of groups with methane, -9
- COP(=O)(OC)OC1CCCC(=O)C1 + hydrogen ([H][H]) → COP(=O)(OC)OC1CCCC(O)C1: reverse of the loss of hydrogen from the alcohol, -71
- COP(=O)(OC)OC1CCCC(O)C1Cl + hydrogen chloride (Cl) → COP(=O)(OC)OC1CCCC(O)C1 + chlorine (ClCl): reverse of the chlorination of a saturated carbon, 129
- FCC=NCOCCl + hydrogen chloride (Cl) → COCN=CCF + chlorine (ClCl): reverse of the chlorination of a saturated carbon, 131
- C=NCOC + CCF → COCN=CCF + methane (C): reverse of the exchange of groups with methane, -20
- O=[N+]([O-])c1c(CCF)cccc1C(F)(F)F + water (O) → FCCc1cccc(C(F)(F)F)c1 + nitric acid (O[N+](=O)[O-]): reverse of the nitration of the aromatic ring with nitric acid, 94
- FC(Cl)Cc1cccc(C(F)(F)F)c1 + hydrogen chloride (Cl) → FCCc1cccc(C(F)(F)F)c1 + chlorine (ClCl): reverse of the chlorination of a saturated carbon, 130
- OB(O)C(O)Cc1ccc(F)cc1 → O=C(Cc1ccc(F)cc1)B(O)O + hydrogen ([H][H]): reverse of the hydrogenation of the C=O bond, 80
- CN=C(Cc1ccc(F)cc1)B(O)O + water (O) → O=C(Cc1ccc(F)cc1)B(O)O + methylamine (CN): reverse of the imine formation with methylamine, 24
- methanol (CO) + Cc1nc([N+](=O)[O-])co1 → O=[N+]([O-])c1coc(CO)n1 + methane (C): reverse of the exchange of groups with methane, -9
- O=Cc1nc([N+](=O)[O-])co1 + hydrogen ([H][H]) → O=[N+]([O-])c1coc(CO)n1: reverse of the loss of hydrogen from the alcohol, -87